Deprotonation enthalpy by substituent (calculated, isolated molecules, 298.15 K, from a machine-learned potential, ±0.6 kcal/mol)

substituent	molecule	product	deprotonation enthalpy (kcal/mol)
carbamoyl	NC(=O)CC(=O)NCc1ccc(C(F)(F)F)cc1	NC(=O)[CH-]C(=O)NCc1ccc(C(F)(F)F)cc1	341.2
propargyl	C#CCCC(=O)NCc1ccc(C(F)(F)F)cc1	C#CC[CH-]C(=O)NCc1ccc(C(F)(F)F)cc1	363.8
hydroxy	O=C(CO)NCc1ccc(C(F)(F)F)cc1	O=C([CH-]O)NCc1ccc(C(F)(F)F)cc1	364.8
ethyl	CCCC(=O)NCc1ccc(C(F)(F)F)cc1	CC[CH-]C(=O)NCc1ccc(C(F)(F)F)cc1	366.8
amino	NCC(=O)NCc1ccc(C(F)(F)F)cc1	N[CH-]C(=O)NCc1ccc(C(F)(F)F)cc1	368.8